Reaction enthalpies from bond strengths, computed (isolated molecules, 298.15 K, bond dissociation enthalpies in kcal/mol, machine-learned potential, ±0.5 kcal/mol):

CC(=O)CC(N)CCl + OO (hydrogen peroxide) -> CO (methanol) + NC(CCl)CC(=O)O; broken C-C in CC(=O)CC(N)CCl 85.5, O-O in OO (hydrogen peroxide) 50.1; formed C-O in CO (methanol) 91.8, C-O in NC(CCl)CC(=O)O 110.1; ΔH 135.6 - 201.9 = -66.3 kcal/mol